Vibrations (computed, gas phase, harmonic)

**CS[C@H]1CCC(=O)[C@H](Cc2ccccc2)C1, C14H18OS**

Vibrational wavenumbers, cm⁻¹: 25, 37, 43, 53, 73, 101, 160, 180, 195, 225, 228, 280, 327, 349, 360, 411, 427, 455, 512, 538, 597, 605, 629, 659, 711, 743, 747, 760, 787, 816, 857, 861, 879, 893, 927, 958, 974, 977, 986, 990, 1004, 1019, 1046, 1050, 1070, 1087, 1104, 1131, 1138, 1156, 1172, 1189, 1199, 1218, 1234, 1268, 1286, 1312, 1316, 1333, 1342, 1354, 1359, 1363, 1369, 1379, 1404, 1473, 1475, 1485, 1489, 1490, 1491, 1503, 1533, 1632, 1654, 1767, 3006, 3019, 3025, 3042, 3044, 3048, 3052, 3087, 3092, 3099, 3122, 3128, 3145, 3165, 3169, 3185, 3194, 3207
Zero-point energy: 760.0 kJ/mol
Entropy at 298.15 K (vibrations below 60 cm^-1 counted as 60): 527.8 J/(mol K)
Rotational constants (GHz): 0.712, 0.298, 0.238

**CS[C@H]1CCC(=O)[C@@H](N(C)C)C1, C9H17NOS**

Vibrational wavenumbers, cm⁻¹: 48, 65, 94, 110, 136, 150, 188, 204, 220, 238, 265, 288, 307, 330, 373, 429, 439, 462, 506, 612, 691, 742, 750, 800, 842, 897, 909, 947, 975, 987, 999, 1061, 1074, 1081, 1098, 1116, 1130, 1138, 1165, 1191, 1206, 1237, 1271, 1281, 1305, 1326, 1339, 1352, 1359, 1369, 1382, 1405, 1441, 1471, 1476, 1477, 1489, 1491, 1496, 1502, 1509, 1520, 1534, 1774, 2990, 3001, 3013, 3014, 3029, 3038, 3045, 3049, 3076, 3089, 3097, 3105, 3110, 3119, 3128, 3133, 3146
Zero-point energy: 665.4 kJ/mol
Entropy at 298.15 K (vibrations below 60 cm^-1 counted as 60): 483.5 J/(mol K)
Rotational constants (GHz): 1.350, 0.491, 0.402

**CS[C@H]1CCC(=O)[C@H](NC(C)=O)C1, C9H15NO2S**

Vibrational wavenumbers, cm⁻¹: 52, 65, 72, 85, 93, 104, 161, 172, 205, 262, 264, 306, 345, 356, 381, 449, 485, 517, 558, 594, 649, 654, 669, 739, 767, 794, 848, 887, 944, 968, 987, 994, 998, 1016, 1053, 1062, 1089, 1101, 1144, 1155, 1200, 1212, 1252, 1269, 1285, 1311, 1344, 1355, 1359, 1366, 1378, 1400, 1416, 1473, 1478, 1481, 1490, 1494, 1499, 1515, 1544, 1726, 1770, 3026, 3036, 3038, 3042, 3048, 3055, 3059, 3093, 3121, 3125, 3131, 3141, 3145, 3152, 3611
Zero-point energy: 619.0 kJ/mol
Entropy at 298.15 K (vibrations below 60 cm^-1 counted as 60): 497.4 J/(mol K)
Rotational constants (GHz): 0.927, 0.560, 0.382

**CS[C@H]1CCC(=O)[C@@H](NC(C)=O)C1, C9H15NO2S**

Vibrational wavenumbers, cm⁻¹: 45, 52, 60, 74, 91, 94, 145, 171, 179, 197, 271, 292, 312, 323, 403, 437, 452, 498, 504, 588, 633, 656, 699, 741, 775, 818, 863, 907, 935, 975, 983, 987, 1003, 1016, 1057, 1061, 1089, 1112, 1131, 1168, 1207, 1216, 1251, 1276, 1278, 1302, 1344, 1347, 1361, 1368, 1383, 1396, 1414, 1477, 1478, 1479, 1488, 1494, 1495, 1508, 1543, 1734, 1774, 3015, 3019, 3034, 3040, 3046, 3048, 3058, 3100, 3122, 3124, 3136, 3138, 3148, 3157, 3614
Zero-point energy: 617.3 kJ/mol
Entropy at 298.15 K (vibrations below 60 cm^-1 counted as 60): 509.4 J/(mol K)
Rotational constants (GHz): 0.920, 0.459, 0.325

**CS[C@H]1CCC(=O)[C@@H](O)C1, C7H12O2S**

Vibrational wavenumbers, cm⁻¹: 53, 77, 134, 151, 166, 193, 287, 300, 324, 383, 403, 438, 446, 489, 610, 693, 742, 757, 809, 882, 900, 933, 975, 984, 999, 1059, 1092, 1108, 1128, 1144, 1188, 1220, 1264, 1275, 1289, 1316, 1343, 1359, 1367, 1379, 1384, 1449, 1477, 1478, 1491, 1495, 1508, 1774, 2981, 3014, 3035, 3043, 3045, 3050, 3101, 3110, 3124, 3132, 3147, 3711
Zero-point energy: 485.7 kJ/mol
Entropy at 298.15 K (vibrations below 60 cm^-1 counted as 60): 424.6 J/(mol K)
Rotational constants (GHz): 2.182, 0.684, 0.554